Computed proton affinities (gas phase, 298.15 K, ±1.8 kJ/mol)

BrC=CC1CO1:

ion formed: atom | proton affinity (kJ/mol)
- BrC=CC1C[OH+]1: O | 799

C#CC=CC#N:

- C#CC=CC#[NH+]: N | 794

C#CC=CC(=O)OC:

- C#CC=CC(=[OH+])OC: O | 852
- C#CC=CC(=O)[OH+]C: O | 762